# Calculated bonds broken and formed (gas phase, 298.15 K, bond dissociation enthalpies in kcal/mol, from a machine-learned potential, ±0.6 kcal/mol)

CC(=O)Nc1coc(OC(C)=O)n1 + Br -> CBr + CC(=O)Oc1nc(NC=O)co1
Broken: C-C in CC(=O)Nc1coc(OC(C)=O)n1 90.3, Br-H in Br 87.2
Formed: C-Br in CBr 70.2, C-H in CC(=O)Oc1nc(NC=O)co1 95.8
ΔH = 177.5 - 166.0 = 11.5 kcal/mol

CC(=O)Nc1nc(C(N)=O)co1 + CCl -> C + CC(=O)Nc1nc(C(N)=O)c(Cl)o1
Broken: H-C in CC(=O)Nc1nc(C(N)=O)co1 123.9, C-Cl in CCl 83.6
Formed: H-C in C 104.7, C-Cl in CC(=O)Nc1nc(C(N)=O)c(Cl)o1 102.3
ΔH = 207.5 - 207.0 = 0.5 kcal/mol

CC(=O)Nc1nc(CN)co1 + S -> CC(=O)NS + NCc1cocn1
Broken: N-C in CC(=O)Nc1nc(CN)co1 117.9, S-H in S 90.9
Formed: N-S in CC(=O)NS 72.6, C-H in NCc1cocn1 118.6
ΔH = 208.8 - 191.2 = 17.6 kcal/mol